Tautomers (calculated, gas phase, 298.15 K, machine-learned potential, ±0.6 kcal/mol)

{"tautomer_a": "COC1(C(F)F)Nc2n[nH]cc2C1N", "tautomer_b": "COC1(C(F)F)N=C2NN=CC2C1N", "delta_h_a_to_b_kcal_per_mol": 11.2, "delta_g_a_to_b_kcal_per_mol": 10.8}
{"tautomer_a": "COC1(C(F)F)Nc2n[nH]cc2C1N", "tautomer_b": "COC1(C(F)F)Nc2[nH]ncc2C1N", "delta_h_a_to_b_kcal_per_mol": 4.4, "delta_g_a_to_b_kcal_per_mol": 4.2}
{"tautomer_a": "COC1(C(F)F)Nc2n[nH]cc2C1N", "tautomer_b": "COC1(C(F)F)N=C2NNC=C2C1N", "delta_h_a_to_b_kcal_per_mol": 16.5, "delta_g_a_to_b_kcal_per_mol": 16.0}
{"tautomer_a": "COC1(C(F)F)Nc2n[nH]cc2C1N", "tautomer_b": "COC1(C(F)F)NC2=NN=CC2C1N", "delta_h_a_to_b_kcal_per_mol": 13.8, "delta_g_a_to_b_kcal_per_mol": 13.6}
{"tautomer_a": "COC1(C(N)=O)CCC1", "tautomer_b": "COC1(C(=N)O)CCC1", "delta_h_a_to_b_kcal_per_mol": 13.2, "delta_g_a_to_b_kcal_per_mol": 13.8}
{"tautomer_a": "COC1(C=Cc2noc(C)n2)CCC1", "tautomer_b": "C=C1N=C(C=CC2(OC)CCC2)NO1", "delta_h_a_to_b_kcal_per_mol": 32.2, "delta_g_a_to_b_kcal_per_mol": 33.6}
{"tautomer_a": "COC1(C=Cc2noc(C)n2)CCC1", "tautomer_b": "C=C1NC(C=CC2(OC)CCC2)=NO1", "delta_h_a_to_b_kcal_per_mol": 25.7, "delta_g_a_to_b_kcal_per_mol": 26.1}
{"tautomer_a": "COC1(CC(F)c2nnns2)CCC(C(C)=O)CC1", "tautomer_b": "C=C(O)C1CCC(CC(F)c2nnns2)(OC)CC1", "delta_h_a_to_b_kcal_per_mol": 11.3, "delta_g_a_to_b_kcal_per_mol": 11.6}
{"tautomer_a": "COC1(CC(F)c2nnns2)CCC(C(C)=O)CC1", "tautomer_b": "COC1(CC(F)c2nnns2)CCC(=C(C)O)CC1", "delta_h_a_to_b_kcal_per_mol": 14.6, "delta_g_a_to_b_kcal_per_mol": 14.7}